**Conformers, calculated (gas phase, atoms numbered as in the SMILES, hydrogens last, ±0.1 kcal/mol)**

COCNc1cccc(NC(C)=O)c1:

conformer	shape	ΔE (kcal/mol)
1	C1-O2-C3-N4 -167°; O2-C3-N4-C5 66°; C3-N4-C5-C6 -170°; C8-C9-N10-C11 -177°; C9-N10-C11-C12 177°	0.00
2	C1-O2-C3-N4 177°; O2-C3-N4-C5 -67°; C3-N4-C5-C6 -11°; C8-C9-N10-C11 176°; C9-N10-C11-C12 -177°	0.47
3	C1-O2-C3-N4 -63°; O2-C3-N4-C5 -80°; C3-N4-C5-C6 -165°; C8-C9-N10-C11 170°; C9-N10-C11-C12 179°	0.49
4	C1-O2-C3-N4 64°; O2-C3-N4-C5 83°; C3-N4-C5-C6 -23°; C8-C9-N10-C11 3°; C9-N10-C11-C12 177°	0.79
5	C1-O2-C3-N4 -178°; O2-C3-N4-C5 67°; C3-N4-C5-C6 -173°; C8-C9-N10-C11 -3°; C9-N10-C11-C12 -176°	1.21

COCNc1cccc(OC)c1:

conformer	shape	ΔE (kcal/mol)
1	C1-O2-C3-N4 63°; O2-C3-N4-C5 82°; C3-N4-C5-C6 156°; C8-C9-O10-C11 -180°	0.00
2	C1-O2-C3-N4 -61°; O2-C3-N4-C5 -61°; C3-N4-C5-C6 174°; C8-C9-O10-C11 1°	0.22
3	C1-O2-C3-N4 63°; O2-C3-N4-C5 81°; C3-N4-C5-C6 160°; C8-C9-O10-C11 1°	0.25
4	C1-O2-C3-N4 -63°; O2-C3-N4-C5 -82°; C3-N4-C5-C6 23°; C8-C9-O10-C11 1°	0.32
5	C1-O2-C3-N4 61°; O2-C3-N4-C5 61°; C3-N4-C5-C6 10°; C8-C9-O10-C11 1°	0.33

COCNc1cccc(S(C)(=O)=O)c1:

conformer	shape	ΔE (kcal/mol)
1	C1-O2-C3-N4 -63°; O2-C3-N4-C5 -59°; C3-N4-C5-C6 -9°; C8-C9-S10-C11 -89°	0.00
2	C1-O2-C3-N4 -64°; O2-C3-N4-C5 -78°; C3-N4-C5-C6 18°; C8-C9-S10-C11 -86°	0.19
3	C1-O2-C3-N4 63°; O2-C3-N4-C5 62°; C3-N4-C5-C6 7°; C8-C9-S10-C11 -83°	0.20
4	C1-O2-C3-N4 65°; O2-C3-N4-C5 78°; C3-N4-C5-C6 166°; C8-C9-S10-C11 95°	0.36
5	C1-O2-C3-N4 -175°; O2-C3-N4-C5 65°; C3-N4-C5-C6 -170°; C8-C9-S10-C11 90°	0.45

COc1cccc(NCC(=O)O)c1:

conformer	shape	ΔE (kcal/mol)
1	C1-O2-C3-C4 1°; C6-C7-N8-C9 164°; C7-N8-C9-C10 -163°; N8-C9-C10-O11 11°; C9-C10-O12-H23 -178°	0.00
2	C1-O2-C3-C4 179°; C6-C7-N8-C9 18°; C7-N8-C9-C10 163°; N8-C9-C10-O11 -12°; C9-C10-O12-H23 178°	0.29
3	C1-O2-C3-C4 179°; C6-C7-N8-C9 154°; C7-N8-C9-C10 88°; N8-C9-C10-O11 -163°; C9-C10-O12-H23 -4°	0.96
4	C1-O2-C3-C4 2°; C6-C7-N8-C9 -163°; C7-N8-C9-C10 65°; N8-C9-C10-O11 21°; C9-C10-O12-H23 -177°	1.07
5	C1-O2-C3-C4 -1°; C6-C7-N8-C9 -27°; C7-N8-C9-C10 91°; N8-C9-C10-O11 -165°; C9-C10-O12-H23 -4°	1.33